Electron affinities of radicals, calculated (isolated molecules, 298.15 K, machine-learned potential, ±2 kJ/mol):

radical	anion	electron affinity (kJ/mol)
[NH]C(=O)C1OC1O	[NH-]C(=O)C1OC1O	363
NC(=O)[C]1OC1O	NC(=O)[C-]1OC1O	164
[NH]C(=O)C1OC1c1ccc([N+](=O)[O-])cc1	[NH-]C(=O)C1OC1c1ccc([N+](=O)[O-])cc1	335
NC(=O)[C]1OC1c1ccc([N+](=O)[O-])cc1	NC(=O)[C-]1OC1c1ccc([N+](=O)[O-])cc1	204
[NH]CC1OC1C1CO1	[NH-]CC1OC1C1CO1	112
[NH]c1ccc(C2OC2c2ccncc2)cc1	[NH-]c1ccc(C2OC2c2ccncc2)cc1	196
[O]C(=O)C1OC1C(F)F	O=C([O-])C1OC1C(F)F	402
O=C(O)[C]1OC1C(F)F	O=C(O)[C-]1OC1C(F)F	221